# Calculated tautomeric equilibria (gas phase, 298.15 K, from a machine-learned potential, ±1.4 kJ/mol)

tautomer A	tautomer B	ΔH (A to B) (kJ/mol)	ΔG (A to B) (kJ/mol)
CC(O)=COCBr	CC(=O)COCBr	-33	-35
C=C(O)COCBr	CC(=O)COCBr	-43	-47
CC(CCC(F)(F)F)=C(O)O	CC(CCC(F)(F)F)C(=O)O	-105	-106